**Calculated molecules in contact (isolated molecules, best geometry found, against the relaxed molecules far apart, ±0.1 kcal/mol)**

pair,energy gained on contact (kcal/mol),closest contact
CS/C=C/N with FC(F)F,4.5,N···H 2.51 Å
CCC(=O)NC with NC=O,10.4,O···H 1.86 Å